## Electron affinities of radicals (calculated, gas phase, 298.15 K, ±0.02 eV)

radical: anion, electron affinity (eV)
- CC#CCC(=O)C=C([O])OC: CC#CCC(=O)C=C([O-])OC, 2.792
- [O]C1CN(F)CCO1: [O-]C1CN(F)CCO1, 2.681
- C=CC([O])CCF: C=CC([O-])CCF, 2.392
- [CH2]C(=O)NCC(C)C(C)(C)C: [CH2-]C(=O)NCC(C)C(C)(C)C, 1.561
- CC(=O)[N]CC(C)C(C)(C)C: CC(=O)[N-]CC(C)C(C)(C)C, 2.695
- Cc1ccc(C#N)cc1C[O]: Cc1ccc(C#N)cc1C[O-], 2.579
- C=C(C)c1cccc(OP([O])(=O)O)c1: C=C(C)c1cccc(OP(=O)([O-])O)c1, 4.675
- [O]C(=O)CC(CF)C(=O)O: O=C([O-])CC(CF)C(=O)O, 4.497
- O=C(O)[CH]C(CF)C(=O)O: O=C(O)[CH-]C(CF)C(=O)O, 2.879
- O=C(O)C[C](CF)C(=O)O: O=C(O)C[C-](CF)C(=O)O, 2.858
- [O]C(=O)C(CF)CC(=O)O: O=C(O)CC(CF)C(=O)[O-], 4.474
- COC(=O)[C]1CC([N+](=O)[O-])CO1: COC(=O)[C-]1CC([N+](=O)[O-])CO1, 1.496